Computed reaction enthalpies from bond strengths (isolated molecules, 298.15 K, bond dissociation enthalpies in kJ/mol, machine-learned potential, ±2 kJ/mol)

O=C(C=CO)Cc1ccccc1 + ClCl -> OC=CCl + O=C(Cl)Cc1ccccc1
Broken: C-C in O=C(C=CO)Cc1ccccc1 451.6, Cl-Cl in ClCl 242.0
Formed: C-Cl in OC=CCl 409.1, C-Cl in O=C(Cl)Cc1ccccc1 352.3
ΔH = 693.6 - 761.4 = -67.8 kJ/mol

COC(=O)CNC1CS1 + N -> COC(=O)CNN + C1CS1
Broken: N-C in COC(=O)CNC1CS1 371.1, N-H in N 448.6
Formed: N-N in COC(=O)CNN 276.1, C-H in C1CS1 424.6
ΔH = 819.7 - 700.7 = 119.0 kJ/mol

NCCNC(=O)OCC(=O)O + O -> OO + NCCNC(=O)OCC=O
Broken: O-C in NCCNC(=O)OCC(=O)O 457.6, O-H in O 496.4
Formed: O-O in OO 209.5, C-H in NCCNC(=O)OCC=O 370.5
ΔH = 954.0 - 580.0 = 374.0 kJ/mol

CC(=O)CNC(=O)OCC=O + N -> CN + O=CCNC(=O)OCC=O
Broken: C-C in CC(=O)CNC(=O)OCC=O 364.4, N-H in N 448.6
Formed: C-N in CN 352.4, C-H in O=CCNC(=O)OCC=O 380.8
ΔH = 813.0 - 733.2 = 79.8 kJ/mol

COC(NC(=O)c1ccccc1)c1ccccc1 + ClCl -> Cl + COC(NC(=O)c1ccccc1)c1ccc(Cl)cc1
Broken: H-C in COC(NC(=O)c1ccccc1)c1ccccc1 472.2, Cl-Cl in ClCl 242.0
Formed: H-Cl in Cl 431.1, C-Cl in COC(NC(=O)c1ccccc1)c1ccc(Cl)cc1 406.4
ΔH = 714.2 - 837.5 = -123.3 kJ/mol